Relaxed molecules: calculated positions (Å); atoms in no particular order

28
C12H15N
C 1.899 -1.638 0.073
H -3.679 2.015 1.909
C -1.492 1.120 -1.053
C -0.954 0.928 0.218
N -3.564 1.933 -0.141
C 1.436 1.093 -0.446
H 3.745 -1.167 -0.949
C -2.783 1.615 -1.178
H 1.922 -2.724 -0.028
C 0.430 0.357 0.404
H 0.053 -1.811 2.128
H 0.019 -1.300 -0.883
H 2.391 -1.432 -2.018
H -1.401 1.139 2.313
C 0.454 -1.153 0.112
H -1.403 -1.599 1.152
H -0.360 -2.998 0.890
H 2.373 -1.395 1.029
C 2.425 0.495 -1.113
C 2.675 -0.983 -1.061
C -3.042 1.753 1.074
H -0.910 0.893 -1.937
C -0.367 -1.934 1.127
H 1.324 2.170 -0.508
C -1.761 1.261 1.301
H 0.697 0.494 1.460
H 3.092 1.099 -1.717
H -3.214 1.768 -2.159

Bonds of each atom but hydrogen, with their lengths:
C1: H9 1.091, C15 1.525, H18 1.094, C20 1.522
C3: C4 1.393, C8 1.388, H22 1.082
C4: C3 1.393, C10 1.509, C25 1.391
N5: C8 1.337, C21 1.335
C6: C10 1.509, C19 1.334, H24 1.085
C8: C3 1.388, N5 1.337, H28 1.082
C10: C4 1.509, C6 1.509, C15 1.538, H26 1.098
C15: C1 1.525, C10 1.538, H12 1.096, C23 1.521
C19: C6 1.334, C20 1.500, H27 1.084
C20: C1 1.522, H7 1.091, H13 1.095, C19 1.500
C21: H2 1.082, N5 1.335, C25 1.391
C23: H11 1.092, C15 1.521, H16 1.089, H17 1.090
C25: C4 1.391, H14 1.081, C21 1.391

Double bond: C6=C19
Aromatic bonds: C3:C4, C3:C8, C4:C25, N5:C8, N5:C21, C21:C25

SMILES: C[C@@H]1CCC=C[C@H]1c1ccncc1

Atoms in the order of the SMILES: C23, C15, C1, C20, C19, C6, C10, C4, C3, C8, N5, C21, C25

21
C9H7ClF3N
C -0.244 -0.157 -1.274
C 0.305 -0.370 1.060
C -2.662 -1.445 1.157
C -1.626 -1.680 0.140
H -1.414 -2.712 -0.110
F 3.881 1.335 -0.862
H -2.594 -0.569 1.786
H 0.999 1.175 -2.411
H 0.107 -0.800 2.032
C -0.503 -0.716 -0.023
Cl -3.415 -2.781 2.002
H -0.869 -0.422 -2.116
C 1.601 1.076 -0.355
C 1.356 0.524 0.897
C 2.763 2.004 -0.545
H 1.975 0.797 1.739
F 2.545 2.881 -1.531
N -3.000 -1.286 -0.240
H -3.034 -0.297 -0.464
F 3.030 2.704 0.562
C 0.804 0.738 -1.444

Bonds of each atom but hydrogen, with their lengths:
C1: C10 1.394, H12 1.082, C21 1.389
C2: H9 1.081, C10 1.395, C14 1.389
C3: C4 1.471, H7 1.081, Cl11 1.751, N18 1.446
C4: C3 1.471, H5 1.083, C10 1.489, N18 1.479
F6: C15 1.341
C10: C1 1.394, C2 1.395, C4 1.489
Cl11: C3 1.751
C13: C14 1.390, C15 1.499, C21 1.391
C14: C2 1.389, C13 1.390, H16 1.080
C15: F6 1.341, C13 1.499, F17 1.337, F20 1.337
F17: C15 1.337
N18: C3 1.446, C4 1.479, H19 1.015
F20: C15 1.337
C21: C1 1.389, H8 1.079, C13 1.391

Aromatic bonds: C1:C10, C1:C21, C2:C10, C2:C14, C13:C14, C13:C21

SMILES: FC(F)(F)c1ccc([C@@H]2N[C@H]2Cl)cc1

Atoms in the order of the SMILES: F20, C15, F6, F17, C13, C14, C2, C10, C4, N18, C3, Cl11, C1, C21

19
C6H10O2S
H 0.099 0.166 -2.831
S -2.408 0.686 -1.773
H -0.342 -1.551 1.030
H -3.140 1.206 -0.779
H 1.194 -1.680 -1.199
C 1.357 -0.163 2.328
C 0.092 -0.760 0.415
C -0.797 0.491 0.380
O 1.355 -0.363 0.923
H 1.028 -1.070 2.842
H 0.709 0.663 2.620
C -0.785 1.059 -1.034
H -0.568 -1.711 -1.386
C 0.278 -1.114 -1.047
H 1.252 0.730 -1.621
C 0.286 0.246 -1.762
H 2.383 0.058 2.604
H -0.621 2.132 -1.035
O -1.376 0.972 1.324

Bonds of each atom but hydrogen, with their lengths:
S2: H4 1.339, C12 1.822
C6: O9 1.419, H10 1.093, H11 1.090, H17 1.085
C7: H3 1.092, C8 1.535, O9 1.418, C14 1.516
C8: C7 1.535, C12 1.524, O19 1.207
O9: C6 1.419, C7 1.418
C12: S2 1.822, C8 1.524, C16 1.529, H18 1.085
C14: H5 1.087, C7 1.516, H13 1.090, C16 1.537
C16: H1 1.088, C12 1.529, C14 1.537, H15 1.090
O19: C8 1.207

Double bond: C8=O19

C12 [C@@H]: H18, S2, C8 clockwise seen from C16

SMILES: CO[C@@H]1CC[C@@H](S)C1=O

Atoms in the order of the SMILES: C6, O9, C7, C14, C16, C12, S2, C8, O19

19
C6H9ClO2S
O -0.527 -1.280 1.088
H 1.879 -1.307 1.755
H 2.109 -3.053 -0.249
O -2.488 0.115 0.240
C 1.863 -2.281 -0.973
H 2.110 0.447 1.520
C -2.244 2.279 -0.558
Cl -1.140 3.630 -0.861
C 0.221 -0.324 0.844
H -1.983 -0.652 0.617
H 0.418 1.718 0.066
H -3.017 2.623 0.124
H 2.315 -2.530 -1.932
C -1.586 1.065 0.019
C -0.267 0.917 0.284
H -2.711 2.012 -1.503
S 2.565 -0.698 -0.480
C 1.698 -0.465 1.091
H 0.784 -2.216 -1.092

Bonds of each atom but hydrogen, with their lengths:
O1: C9 1.238
O4: H10 0.993, C14 1.329
C5: H3 1.087, H13 1.089, S17 1.800, H19 1.087
C7: Cl8 1.771, H12 1.087, C14 1.497, H16 1.087
Cl8: C7 1.771
C9: O1 1.238, C15 1.446, C18 1.504
C14: O4 1.329, C7 1.497, C15 1.353
C15: C9 1.446, H11 1.076, C14 1.353
S17: C5 1.800, C18 1.809
C18: H2 1.087, H6 1.089, C9 1.504, S17 1.809

Double bonds: O1=C9, C14=C15

C15=C14 Z: C9 and O4 on the same side

SMILES: CSCC(=O)/C=C(\O)CCl

Atoms in the order of the SMILES: C5, S17, C18, C9, O1, C15, C14, O4, C7, Cl8

16
C8H6FN
C -0.948 0.052 1.278
C -2.054 -0.693 1.667
C 1.788 1.095 -0.785
C -0.312 -0.238 0.074
H -3.348 -2.317 1.099
H 2.657 2.793 -1.675
H 3.660 1.998 -0.461
C -2.492 -1.711 0.837
C 2.952 1.827 -1.269
C 0.825 0.483 -0.390
N -1.898 -2.012 -0.326
F -0.287 -1.610 -1.821
H 3.454 1.264 -2.053
H -0.568 0.855 1.893
C -0.862 -1.295 -0.665
H -2.565 -0.489 2.596

Bonds of each atom but hydrogen, with their lengths:
C1: C2 1.389, C4 1.392, H14 1.080
C2: C1 1.389, C8 1.385, H16 1.080
C3: C9 1.458, C10 1.207
C4: C1 1.392, C10 1.424, C15 1.402
C8: C2 1.385, H5 1.081, N11 1.340
C9: C3 1.458, H6 1.089, H7 1.088, H13 1.088
C10: C3 1.207, C4 1.424
N11: C8 1.340, C15 1.305
F12: C15 1.329
C15: C4 1.402, N11 1.305, F12 1.329

Triple bond: C3#C10
Aromatic bonds: C1:C2, C1:C4, C2:C8, C4:C15, C8:N11, N11:C15

SMILES: CC#Cc1cccnc1F

Atoms in the order of the SMILES: C9, C3, C10, C4, C1, C2, C8, N11, C15, F12

20
C5H9F3N2O
C 0.363 1.574 -0.577
H 1.172 -0.753 -1.458
H 0.492 -1.738 -0.120
H -1.462 -0.219 1.103
H 1.396 1.398 3.584
H 1.780 1.165 1.973
C 0.393 -0.827 -0.702
C -1.044 -1.932 -2.228
N 0.412 0.299 0.138
H 1.144 1.588 -1.335
H -0.603 1.740 -1.060
O -0.898 -0.892 -1.413
H -0.830 0.752 3.247
F -0.105 -1.977 -3.186
F -0.976 -3.109 -1.585
H 0.546 2.380 0.130
C -0.485 0.224 1.246
N 1.066 1.427 2.636
C -0.133 0.760 2.421
F -2.226 -1.858 -2.817

Bonds of each atom but hydrogen, with their lengths:
C1: N9 1.463, H10 1.088, H11 1.093, H16 1.088
C7: H2 1.088, H3 1.086, N9 1.405, O12 1.475
C8: O12 1.329, F14 1.342, F15 1.343, F20 1.323
N9: C1 1.463, C7 1.405, C17 1.428
O12: C7 1.475, C8 1.329
F14: C8 1.342
F15: C8 1.343
C17: H4 1.082, N9 1.428, C19 1.339
N18: H5 1.004, H6 1.009, C19 1.389
C19: H13 1.081, C17 1.339, N18 1.389
F20: C8 1.323

Double bond: C17=C19

C17=C19 Z: N9 and N18 on the same side

SMILES: CN(/C=C\N)COC(F)(F)F

Atoms in the order of the SMILES: C1, N9, C17, C19, N18, C7, O12, C8, F20, F15, F14

14
C5H5F2NO
F 0.790 -0.546 2.531
H -0.702 1.704 -2.028
H 1.076 -0.906 0.190
C 0.888 0.237 -1.544
H -0.366 -1.978 1.757
C -0.458 -1.006 2.244
N -1.196 -0.058 1.476
F -1.086 -1.184 3.417
C -0.751 0.286 0.328
O 0.681 1.557 -3.471
C 0.470 -0.180 -0.333
C 0.225 1.241 -2.394
H -1.368 0.999 -0.207
H 1.798 -0.169 -1.966

Bonds of each atom but hydrogen, with their lengths:
F1: C6 1.361
C4: C11 1.347, C12 1.473, H14 1.082
C6: F1 1.361, H5 1.091, N7 1.426, F8 1.342
N7: C6 1.426, C9 1.278
F8: C6 1.342
C9: N7 1.278, C11 1.465, H13 1.084
O10: C12 1.211
C11: H3 1.081, C4 1.347, C9 1.465
C12: H2 1.099, C4 1.473, O10 1.211

Double bonds: C4=C11, N7=C9, O10=C12

C4=C11 Z: C12 and C9 on the same side
C9=N7 Z: C11 and C6 on the same side

SMILES: O=C/C=C\C=N/C(F)F

Atoms in the order of the SMILES: O10, C12, C4, C11, C9, N7, C6, F8, F1

22
C8H9NO4
O -4.683 0.104 0.410
H -0.175 -1.794 -1.023
O -0.168 -0.573 0.649
H -1.228 -0.369 -1.118
H 3.062 2.112 2.172
H 3.918 2.598 -0.105
C 1.504 0.825 1.484
O -3.729 -0.798 -1.322
H 1.114 0.604 2.467
C -1.967 -1.980 0.102
C -0.845 -1.143 -0.451
C 1.357 0.516 -0.908
H -1.603 -2.608 0.911
C 2.589 1.666 1.308
H -2.415 -2.594 -0.675
O -2.980 -1.194 0.750
C 0.888 0.248 0.373
N -3.871 -0.577 -0.143
C 2.452 1.366 -1.068
C 3.072 1.942 0.029
H 2.813 1.572 -2.065
H 0.891 0.082 -1.779

Bonds of each atom but hydrogen, with their lengths:
O1: N18 1.195
O3: C11 1.412, C17 1.366
C7: H9 1.080, C14 1.384, C17 1.395
O8: N18 1.208
C10: C11 1.505, H13 1.087, H15 1.087, O16 1.437
C11: H2 1.095, O3 1.412, H4 1.091, C10 1.505
C12: C17 1.390, C19 1.395, H22 1.079
C14: H5 1.081, C7 1.384, C20 1.395
O16: C10 1.437, N18 1.404
C17: O3 1.366, C7 1.395, C12 1.390
N18: O1 1.195, O8 1.208, O16 1.404
C19: C12 1.395, C20 1.385, H21 1.080
C20: H6 1.079, C14 1.395, C19 1.385

Double bond: O8=N18
Aromatic bonds: C7:C14, C7:C17, C12:C17, C12:C19, C14:C20, C19:C20

SMILES: O=[N+]([O-])OCCOc1ccccc1

Atoms in the order of the SMILES: O8, N18, O1, O16, C10, C11, O3, C17, C12, C19, C20, C14, C7